Calculated positions (Å), a relaxed molecule. Atoms in the order of the SMILES, hydrogens last

# CO/C(CS)=N\CN

atom x y z
C1 2.08 -1.13 0.63
O2 1.18 -0.33 -0.13
C3 -0.12 -0.26 0.24
C4 -0.56 -0.81 1.56
S5 -0.09 0.27 2.94
N6 -0.97 0.33 -0.50
C7 -0.49 0.90 -1.76
N8 -1.54 1.52 -2.53
H9 1.80 -2.19 0.58
H10 2.13 -0.80 1.66
H11 3.05 -1.01 0.16
H12 -0.12 -1.78 1.78
H13 -1.64 -0.92 1.53
H14 -0.72 1.35 2.47
H15 -0.03 0.12 -2.36
H16 0.28 1.65 -1.55
H17 -2.27 0.84 -2.72
H18 -1.97 2.25 -1.99

Angles: C1–O2–C3 119°, O2–C3–C4 120°, O2–C3–N6 120°, C4–C3–N6 119°, C3–C4–S5 112°, C3–N6–C7 118°, N6–C7–N8 113°